## Computed enthalpies of isomers (gas phase, 298.15 K)

### C9H15NOS2 (±1 kJ/mol)

isomer	enthalpy above the lowest of these (kJ/mol)
C1C[C@H]2CN[C@H]3CSCO[C@@]23CS1	0.0
C1C[C@H]2CN[C@@H]3CSCO[C@]23CS1	6.4
C1C[C@H]2CN[C@H]3CSCO[C@]23CS1	26.6
C1C[C@H]2CN[C@@H]3CSCO[C@@]23CS1	83.4

### C9H14ClN (±0.9 kJ/mol)

isomer	enthalpy above the lowest of these (kJ/mol)
C#C[C@H]1C[C@H](Cl)C[C@@H](CN)C1	0.0
C#C[C@H]1C[C@H](Cl)C[C@H](CN)C1	1.3
C#C[C@H]1C[C@@H](Cl)C[C@@H](CN)C1	1.4
C#C[C@H]1C[C@@H](Cl)C[C@H](CN)C1	7.8

### C9H14 (±1.7 kJ/mol)

isomer	enthalpy above the lowest of these (kJ/mol)
C=CC[C@H]1CC[C@@H]1C=C	0.0
C=C[C@H]1CC[C@@H]1C1CC1	25.4

### C7H10F3OP (±0.9 kJ/mol)

isomer	enthalpy above the lowest of these (kJ/mol)
CP(C)CC(=O)/C=C/C(F)(F)F	0.0
CP(C)CC(=O)/C=C\C(F)(F)F	20.6

### C6H13NOS (±0.8 kJ/mol)

isomer	enthalpy above the lowest of these (kJ/mol)
CS[C@H]1CCC[C@@H](N)O1	0.0
CS[C@H]1CCC[C@H](N)O1	10.6

### C11H15P (±0.9 kJ/mol)

isomer	enthalpy above the lowest of these (kJ/mol)
C#CC[C@@H]1C=C[C@@H](P(C)C)C=C1	0.0
C#CC[C@@H]1C=C[C@H](P(C)C)C=C1	0.1

### C8H12ClF3S (±1 kJ/mol)

isomer	enthalpy above the lowest of these (kJ/mol)
FC(F)(F)[C@H]1CCCCS[C@@H](Cl)C1	0.0
FC(F)(F)[C@H]1CCCCS[C@H](Cl)C1	0.7

### C10H13NO6 (±1.1 kJ/mol)

isomer	enthalpy above the lowest of these (kJ/mol)
COC(=O)OC(=O)[C@]1([N+](=O)[O-])C[C@H]2CCC[C@H]21	0.0
COC(=O)OC(=O)[C@]1([N+](=O)[O-])C[C@@H]2CCC[C@@H]21	1.2
COC(=O)OC(=O)[C@]1([N+](=O)[O-])C[C@H]2CCC[C@@H]21	92.7